Isomers of C10H16O3 (computed, gas phase, 298.15 K, ±2 kJ/mol)

isomer                            relative enthalpy (kJ/mol)
O=C(/C=C/[C@@H](O)C1CCC1)CCO      107
C#CCCOC(=O)OCC(C)(C)C             73
CC(=O)C[C@@H](O)/C=C\C(=O)C(C)C   0
CC(C)(C)CC(=O)/C=C(\O)[C@@H]1CO1  61
COC[C@@H]1COC(=O)[C@H]1C1CCC1     54